## Bond dissociation enthalpies of CC(=O)OCNC(=O)OCC#N, calculated (gas phase, 298.15 K, ±2 kJ/mol)

{"bond": "C-C", "radicals_formed": "methyl radical ([CH3]) + N#CCOC(=O)NCO[C]=O", "bond_dissociation_enthalpy_kj_per_mol": 400.2}
{"bond": "C-O", "radicals_formed": "acetyl radical (C[C]=O) + N#CCOC(=O)NC[O]", "bond_dissociation_enthalpy_kj_per_mol": 423.6}
{"bond": "C-O", "radicals_formed": "CC([O])=O + [CH2]NC(=O)OCC#N", "bond_dissociation_enthalpy_kj_per_mol": 363.9}
{"bond": "C-N", "radicals_formed": "[CH2]OC(C)=O + N#CCOC([NH])=O", "bond_dissociation_enthalpy_kj_per_mol": 422.8}
{"bond": "C-N", "radicals_formed": "CC(=O)OC[NH] + N#CCO[C]=O", "bond_dissociation_enthalpy_kj_per_mol": 444.9}
{"bond": "C-O", "radicals_formed": "CC(=O)OCN[C]=O + N#CC[O]", "bond_dissociation_enthalpy_kj_per_mol": 421.1}
{"bond": "C-O", "radicals_formed": "CC(=O)OCNC([O])=O + [CH2]C#N", "bond_dissociation_enthalpy_kj_per_mol": 323.2}
{"bond": "C-C", "radicals_formed": "[CH2]OC(=O)NCOC(C)=O + [C]#N", "bond_dissociation_enthalpy_kj_per_mol": 478.5}
{"bond": "C-H", "radicals_formed": "[CH2]C(=O)OCNC(=O)OCC#N + hydrogen atom ([H])", "bond_dissociation_enthalpy_kj_per_mol": 412.3}
{"bond": "C-H", "radicals_formed": "CC(=O)O[CH]NC(=O)OCC#N + hydrogen atom ([H])", "bond_dissociation_enthalpy_kj_per_mol": 419.4}
{"bond": "N-H", "radicals_formed": "CC(=O)OC[N]C(=O)OCC#N + hydrogen atom ([H])", "bond_dissociation_enthalpy_kj_per_mol": 471.4}
{"bond": "C-H", "radicals_formed": "CC(=O)OCNC(=O)O[CH]C#N + hydrogen atom ([H])", "bond_dissociation_enthalpy_kj_per_mol": 388.0}